**Vibrations, computed (isolated molecules, harmonic)**

O=N[C@H](CCCO)c1ccncc1, C9H12N2O2:

Harmonic vibrations (cm^-1): 32, 42, 52, 56, 115, 136, 189, 202, 242, 280, 326, 360, 383, 423, 482, 513, 570, 649, 676, 754, 768, 818, 846, 886, 900, 958, 967, 984, 1004, 1007, 1021, 1086, 1092, 1099, 1111, 1136, 1176, 1224, 1242, 1243, 1262, 1284, 1291, 1330, 1345, 1351, 1388, 1409, 1447, 1457, 1484, 1503, 1529, 1531, 1591, 1611, 1648, 3005, 3034, 3042, 3053, 3061, 3084, 3109, 3172, 3176, 3193, 3203, 3860
Zero-point energy: 535 kJ/mol
Entropy at 298.15 K (vibrations below 60 cm^-1 counted as 60): 477.6 J/(mol K)
Rotational constants (GHz): 1.051, 0.486, 0.382

O=N[C@H](CCCl)[C@H]1CO1, C5H8ClNO2:

Harmonic vibrations (cm^-1): 44, 53, 81, 111, 170, 248, 271, 300, 419, 450, 499, 583, 693, 811, 857, 882, 936, 958, 977, 1048, 1102, 1107, 1134, 1166, 1176, 1219, 1235, 1285, 1288, 1317, 1354, 1388, 1457, 1486, 1495, 1535, 1597, 3038, 3088, 3094, 3103, 3115, 3133, 3157, 3213
Zero-point energy: 345 kJ/mol
Entropy at 298.15 K (vibrations below 60 cm^-1 counted as 60): 413.0 J/(mol K)
Rotational constants (GHz): 1.685, 0.975, 0.732

O=N[C@H](CCF)OC(F)(F)F, C4H5F4NO2:

Harmonic vibrations (cm^-1): 41, 48, 69, 104, 136, 182, 208, 266, 343, 426, 439, 467, 508, 594, 629, 691, 770, 808, 853, 924, 945, 1044, 1090, 1133, 1169, 1204, 1217, 1255, 1278, 1309, 1322, 1390, 1420, 1429, 1471, 1526, 1621, 3061, 3077, 3089, 3122, 3137
Zero-point energy: 274 kJ/mol
Entropy at 298.15 K (vibrations below 60 cm^-1 counted as 60): 435.1 J/(mol K)
Rotational constants (GHz): 1.367, 0.892, 0.636

O=N[C@H](CCF)c1ccncc1, C8H9FN2O:

Harmonic vibrations (cm^-1): 33, 44, 60, 111, 113, 186, 238, 312, 336, 382, 412, 467, 510, 564, 651, 676, 760, 800, 821, 884, 889, 917, 968, 986, 1006, 1008, 1073, 1087, 1094, 1110, 1121, 1217, 1226, 1243, 1266, 1270, 1306, 1350, 1382, 1391, 1428, 1447, 1478, 1523, 1531, 1593, 1611, 1648, 3049, 3067, 3087, 3105, 3125, 3175, 3177, 3197, 3204
Zero-point energy: 429 kJ/mol
Entropy at 298.15 K (vibrations below 60 cm^-1 counted as 60): 440.9 J/(mol K)
Rotational constants (GHz): 1.214, 0.703, 0.542